# Bonds broken and formed (computed, isolated molecules, 298.15 K, bond dissociation enthalpies in kcal/mol, ±0.5 kcal/mol)

OC1CCN(Br)C1 + hydrogen fluoride, F -> FC1CCN(Br)C1 + water, O: ΔH 0.0 kcal/mol
  broken: C-O in OC1CCN(Br)C1 94.3, F-H in hydrogen fluoride, F 136.3
  formed: C-F in FC1CCN(Br)C1 112.0, O-H in water, O 118.6